Effects of one substituent (computed, gas phase, 298.15 K, from a machine-learned potential, ±2 kJ/mol)

Condensation of the acid with methylamine with CN:

substituent	molecule	product	reaction enthalpy (kJ/mol)
cyano	N#CN(C(=O)O)c1ccc(Cl)cc1	CNC(=O)N(C#N)c1ccc(Cl)cc1 + O	-41.7
propynyl	CC#CN(C(=O)O)c1ccc(Cl)cc1	CC#CN(C(=O)NC)c1ccc(Cl)cc1 + O	-37.7
benzyl	O=C(O)N(Cc1ccccc1)c1ccc(Cl)cc1	CNC(=O)N(Cc1ccccc1)c1ccc(Cl)cc1 + O	-26.2
ethyl	CCN(C(=O)O)c1ccc(Cl)cc1	CCN(C(=O)NC)c1ccc(Cl)cc1 + O	-23.7
methyl	CN(C(=O)O)c1ccc(Cl)cc1	CNC(=O)N(C)c1ccc(Cl)cc1 + O	-23.1
H	O=C(O)Nc1ccc(Cl)cc1	CNC(=O)Nc1ccc(Cl)cc1 + O	-14.2

Deprotonation enthalpy:

substituent	molecule	product	deprotonation enthalpy (kJ/mol)
nitro	CSCC(O)C[N+](=O)[O-]	CSCC(O)[CH-][N+](=O)[O-]	1443.3
formyl	CSCC(O)CC=O	CSCC(O)[CH-]C=O	1463.5
peroxycarboxy	CSCC(O)CC(=O)OO	CSCC(O)[CH-]C(=O)OO	1466.7
acetyl	CSCC(O)CC(C)=O	CSCC(O)[CH-]C(C)=O	1475.2
carboxy	CSCC(O)CC(=O)O	CSCC(O)[CH-]C(=O)O	1489.3
methylsulfonyl	CSCC(O)CS(C)(=O)=O	CSCC(O)[CH-]S(C)(=O)=O	1506.4
methoxycarbonyl	COC(=O)CC(O)CSC	COC(=O)[CH-]C(O)CSC	1513.6
carbamoyl	CSCC(O)CC(N)=O	CSCC(O)[CH-]C(N)=O	1515.4
cyano	CSCC(O)CC#N	CSCC(O)[CH-]C#N	1530.0